# Enthalpies of isomers, calculated (gas phase, 298.15 K)

## C12H12O2 (±0.6 kcal/mol)

isomer                                 ΔH relative to the lowest isomer listed (kcal/mol)
COc1ccc2cccc(CO)c2c1                   0.0
C=Cc1cccc(/C=C\OC(C)=O)c1              9.1
OCc1cccc(Cc2ccco2)c1                   11.8
COc1cccc(Cc2ccco2)c1                   17.7
CC#Cc1cccc(COC(C)=O)c1                 19.7
C#Cc1cccc(CCOC(C)=O)c1                 22.7
CC#CCc1cccc(OC(C)=O)c1                 24.4
C#Cc1cccc(CCC(=O)OC)c1                 25.1
C#CCCc1cccc(C(=O)OC)c1                 26.2
C#CCCc1cccc(OC(C)=O)c1                 26.6
C#CCc1cccc(COC(C)=O)c1                 26.6
C(=C\[C@@H]1CO1)/c1cccc([C@@H]2CO2)c1  60.8

## C7H11FOS (±0.2 kcal/mol)

isomer            ΔH relative to the lowest isomer listed (kcal/mol)
C=C(CF)CO/C=C/SC  0.0
C=C(CF)CO/C=C\SC  0.1